Bond lengths and angles (computed, gas phase, atoms numbered as in the SMILES, hydrogens last)

C/C=C(/c1ccco1)C1CC1:

bond: length (Å)
- C1-C2: 1.494
- C2=C3: 1.344
- C3-C4: 1.457
- C4:C5: 1.364
- C5:C6: 1.430
- C6:C7: 1.354
- C7:O8: 1.359
- C3-C9: 1.492
- C9-C10: 1.504
- C10-C11: 1.499
- O8:C4: 1.366
- C11-C9: 1.508
- C1-H12: 1.090
- C1-H13: 1.086
- C1-H14: 1.092
- C2-H15: 1.083
- C5-H16: 1.075
- C6-H17: 1.075
- C7-H18: 1.074
- C9-H19: 1.083
- C10-H20: 1.079
- C10-H21: 1.079
- C11-H22: 1.079
- C11-H23: 1.079

angle: value (degrees)
- C1-C2-C3: 126.6
- C2-C3-C4: 120.6
- C2-C3-C9: 124.2
- C4-C3-C9: 115.2
- C3-C4-C5: 132.2
- C3-C4-O8: 118.2
- C5-C4-O8: 109.6
- C4-C5-C6: 106.6
- C5-C6-C7: 105.9
- C6-C7-O8: 110.7
- C7-O8-C4: 107.2
- C3-C9-C10: 120.8
- C3-C9-C11: 119.3
- C10-C9-C11: 59.7

C/C=C(\c1ccco1)C1CC1:

bond: length (Å)
- C1-C2: 1.497
- C2=C3: 1.344
- C3-C4: 1.457
- C4:C5: 1.366
- C5:C6: 1.428
- C6:C7: 1.355
- C7:O8: 1.358
- C3-C9: 1.492
- C9-C10: 1.498
- C10-C11: 1.503
- O8:C4: 1.367
- C11-C9: 1.509
- C1-H12: 1.084
- C1-H13: 1.090
- C1-H14: 1.092
- C2-H15: 1.083
- C5-H16: 1.075
- C6-H17: 1.075
- C7-H18: 1.074
- C9-H19: 1.083
- C10-H20: 1.079
- C10-H21: 1.079
- C11-H22: 1.080
- C11-H23: 1.080

angle: value (degrees)
- C1-C2-C3: 128.3
- C2-C3-C4: 125.4
- C2-C3-C9: 121.7
- C4-C3-C9: 113.0
- C3-C4-C5: 130.8
- C3-C4-O8: 119.8
- C5-C4-O8: 109.4
- C4-C5-C6: 106.7
- C5-C6-C7: 105.9
- C6-C7-O8: 110.7
- C7-O8-C4: 107.2
- C3-C9-C10: 122.0
- C3-C9-C11: 119.4
- C10-C9-C11: 60.0

CC/C(=C/C(N)=O)C1CC1:

bond: length (Å)
- C1-C2: 1.530
- C2-C3: 1.508
- C3=C4: 1.347
- C4-C5: 1.480
- C5-N6: 1.369
- C5=O7: 1.220
- C3-C8: 1.476
- C8-C9: 1.511
- C9-C10: 1.493
- C10-C8: 1.517
- C1-H11: 1.089
- C1-H12: 1.089
- C1-H13: 1.089
- C2-H14: 1.091
- C2-H15: 1.090
- C4-H16: 1.085
- N6-H17: 1.003
- N6-H18: 1.001
- C8-H19: 1.076
- C9-H20: 1.079
- C9-H21: 1.079
- C10-H22: 1.080
- C10-H23: 1.079

angle: value (degrees)
- C1-C2-C3: 111.4
- C2-C3-C4: 118.1
- C2-C3-C8: 118.4
- C4-C3-C8: 123.5
- C3-C4-C5: 127.0
- C4-C5-N6: 113.4
- C4-C5-O7: 125.9
- N6-C5-O7: 120.7
- C3-C8-C9: 121.6
- C3-C8-C10: 118.8
- C9-C8-C10: 59.1
- C8-C9-C10: 60.7
- C9-C10-C8: 60.3

CC/C(=C\C(N)=O)C1CC1:

bond: length (Å)
- C1-C2: 1.530
- C2-C3: 1.505
- C3=C4: 1.343
- C4-C5: 1.481
- C5-N6: 1.369
- C5=O7: 1.220
- C3-C8: 1.486
- C8-C9: 1.514
- C9-C10: 1.502
- C10-C8: 1.499
- C1-H11: 1.088
- C1-H12: 1.089
- C1-H13: 1.089
- C2-H14: 1.086
- C2-H15: 1.092
- C4-H16: 1.083
- N6-H17: 1.004
- N6-H18: 1.002
- C8-H19: 1.083
- C9-H20: 1.080
- C9-H21: 1.079
- C10-H22: 1.079
- C10-H23: 1.079

angle: value (degrees)
- C1-C2-C3: 111.7
- C2-C3-C4: 124.4
- C2-C3-C8: 114.6
- C4-C3-C8: 121.0
- C3-C4-C5: 125.3
- C4-C5-N6: 113.7
- C4-C5-O7: 125.2
- N6-C5-O7: 121.1
- C3-C8-C9: 119.1
- C3-C8-C10: 123.6
- C9-C8-C10: 59.8
- C8-C9-C10: 59.6
- C9-C10-C8: 60.6

CC/C(=C/C1CCC1)C1CC1:

bond: length (Å)
- C1-C2: 1.527
- C2-C3: 1.506
- C3=C4: 1.341
- C4-C5: 1.487
- C5-C6: 1.551
- C6-C7: 1.543
- C7-C8: 1.543
- C3-C9: 1.494
- C9-C10: 1.507
- C10-C11: 1.503
- C8-C5: 1.552
- C11-C9: 1.502
- C1-H12: 1.089
- C1-H13: 1.090
- C1-H14: 1.089
- C2-H15: 1.091
- C2-H16: 1.094
- C4-H17: 1.088
- C5-H18: 1.089
- C6-H19: 1.088
- C6-H20: 1.091
- C7-H21: 1.089
- C7-H22: 1.087
- C8-H23: 1.091
- C8-H24: 1.089
- C9-H25: 1.084
- C10-H26: 1.080
- C10-H27: 1.079
- C11-H28: 1.080
- C11-H29: 1.080

angle: value (degrees)
- C1-C2-C3: 112.5
- C2-C3-C4: 120.9
- C2-C3-C9: 115.8
- C4-C3-C9: 123.3
- C3-C4-C5: 127.5
- C4-C5-C6: 118.2
- C4-C5-C8: 118.7
- C6-C5-C8: 87.3
- C5-C6-C7: 88.5
- C6-C7-C8: 87.9
- C7-C8-C5: 88.4
- C3-C9-C10: 119.1
- C3-C9-C11: 121.6
- C10-C9-C11: 59.9